**Bond dissociation enthalpies of COC(COC(F)(F)F)(OC)N(C)C, computed (isolated molecules, 298.15 K, ±2 kJ/mol)**

bond,radicals formed,bond dissociation enthalpy (kJ/mol)
C-O,methyl radical ([CH3]) + COC([O])(COC(F)(F)F)N(C)C,337.7
C-O,methoxy radical (C[O]) + CO[C](COC(F)(F)F)N(C)C,361.2
C-C,CO[C](OC)N(C)C + [CH2]OC(F)(F)F,354.7
C-O,[CH2]C(OC)(OC)N(C)C + [O]C(F)(F)F,409.9
C-O,COC(C[O])(OC)N(C)C + F[C](F)F,428.8
C-F,COC(CO[C](F)F)(OC)N(C)C + fluorine atom ([F]),536.8
C-N,CO[C](COC(F)(F)F)OC + C[N]C,337.6
C-N,C[N]C(COC(F)(F)F)(OC)OC + methyl radical ([CH3]),334.4
C-H,[CH2]OC(COC(F)(F)F)(OC)N(C)C + hydrogen atom ([H]),406.4
C-H,COC([CH]OC(F)(F)F)(OC)N(C)C + hydrogen atom ([H]),414.2
C-H,[CH2]N(C)C(COC(F)(F)F)(OC)OC + hydrogen atom ([H]),384.4